Heats of reaction (computed, isolated molecules, 298.15 K, from a machine-learned potential, ±3 kJ/mol):

reaction: type | ΔH (kJ/mol) | ΔG (kJ/mol)
COP(=O)(OC)C1CCCC(Cl)C1 + chlorine, ClCl → COP(=O)(OC)C1CCC(Cl)C(Cl)C1 + hydrogen chloride, Cl: chlorination of a saturated carbon | -125.8 | -123.3
COP(=O)(OC)C1CCCC(Cl)C1 + water, O → methanol, CO + COP(=O)(O)C1CCCC(Cl)C1: hydrolysis of the phosphate | 11.4 | 6.9